Conformers (computed, gas phase, atoms numbered as in the SMILES, hydrogens last, from a machine-learned potential, ±0.004 eV):

**COC(=O)OCc1cccc(C(=O)O[C@H]2CC[C@H]2N)c1**

conformer: shape | energy above the lowest (eV)
1: C1-O2-C3-O4 0°; O2-C3-O5-C6 177°; C3-O5-C6-C7 -83°; O5-C6-C7-C8 -83°; C10-C11-C12-O13 -4° | 0.000
2: C1-O2-C3-O4 0°; O2-C3-O5-C6 177°; C3-O5-C6-C7 -85°; O5-C6-C7-C8 92°; C10-C11-C12-O13 173° | 0.040
3: C1-O2-C3-O4 0°; O2-C3-O5-C6 177°; C3-O5-C6-C7 -78°; O5-C6-C7-C8 -66°; C10-C11-C12-O13 -179° | 0.042
4: C1-O2-C3-O4 0°; O2-C3-O5-C6 -176°; C3-O5-C6-C7 82°; O5-C6-C7-C8 82°; C10-C11-C12-O13 7° | 0.048
5: C1-O2-C3-O4 0°; O2-C3-O5-C6 179°; C3-O5-C6-C7 -178°; O5-C6-C7-C8 41°; C10-C11-C12-O13 1° | 0.067

**COC(=O)OCc1cccc(C(=O)O[C@H]2CC[C@@H]2N)c1**

1: C1-O2-C3-O4 0°; O2-C3-O5-C6 177°; C3-O5-C6-C7 -83°; O5-C6-C7-C8 99°; C10-C11-C12-O13 -3°; hydrogen bond N19-H···O13 2.27 Å | 0.000
2: C1-O2-C3-O4 0°; O2-C3-O5-C6 178°; C3-O5-C6-C7 -84°; O5-C6-C7-C8 -82°; C10-C11-C12-O13 0°; hydrogen bond N19-H···O13 2.26 Å | 0.007
3: C1-O2-C3-O4 0°; O2-C3-O5-C6 -175°; C3-O5-C6-C7 77°; O5-C6-C7-C8 51°; C10-C11-C12-O13 178° | 0.008
4: C1-O2-C3-O4 0°; O2-C3-O5-C6 -177°; C3-O5-C6-C7 82°; O5-C6-C7-C8 -99°; C10-C11-C12-O13 4° | 0.024
5: C1-O2-C3-O4 0°; O2-C3-O5-C6 180°; C3-O5-C6-C7 179°; O5-C6-C7-C8 -79°; C10-C11-C12-O13 -178° | 0.029